Conformers of COC(=O)[C@](O)(C1CCCCC1)[C@H]1CC[C@H]2c3csnc3CS[C@@H]21 (computed, isolated molecules, atoms numbered as in the SMILES, hydrogens last, ±0.1 kcal/mol)

{"conformer": "1", "shape": "C1-O2-C3-O4 -3°; O2-C3-C5-O6 -179°; C3-C5-O6-H28 -1°; C3-C5-C7-C8 47°; C3-C5-C13-C14 -173°; C5 on C7 equatorial; hydrogen bond O6-H···O4 1.97 Å", "relative_energy_kcal_per_mol": 0.00}
{"conformer": "2", "shape": "C1-O2-C3-O4 -4°; O2-C3-C5-O6 -179°; C3-C5-O6-H28 -3°; C3-C5-C7-C8 150°; C3-C5-C13-C14 -170°; C5 on C7 equatorial; hydrogen bond O6-H···O4 1.94 Å", "relative_energy_kcal_per_mol": 3.24}
{"conformer": "3", "shape": "C1-O2-C3-O4 -2°; O2-C3-C5-O6 -169°; C3-C5-O6-H28 -8°; C3-C5-C7-C8 -82°; C3-C5-C13-C14 -175°; C5 on C7 axial; hydrogen bond O6-H···O4 1.97 Å", "relative_energy_kcal_per_mol": 4.72}
{"conformer": "4", "shape": "C1-O2-C3-O4 3°; O2-C3-C5-O6 -13°; C3-C5-O6-H28 2°; C3-C5-C7-C8 63°; C3-C5-C13-C14 -167°; C5 on C7 equatorial", "relative_energy_kcal_per_mol": 4.93}
{"conformer": "5", "shape": "C1-O2-C3-O4 4°; O2-C3-C5-O6 14°; C3-C5-O6-H28 -16°; C3-C5-C7-C8 158°; C3-C5-C13-C14 179°; C5 on C7 equatorial", "relative_energy_kcal_per_mol": 5.70}